**Geometry and vibrations of C[Si](C)(C)[C@H]1NC[C@H](NN)C[C@H](C(=O)O)[C@@H]1C(F)(F)F, C11H22F3N3O2Si (computed, isolated molecules, Å, at the energy minimum)**

Harmonic vibrations (cm^-1): 38, 42, 51, 56, 71, 84, 103, 109, 128, 148, 155, 159, 173, 178, 186, 195, 204, 215, 237, 251, 261, 276, 312, 320, 338, 356, 397, 423, 457, 479, 488, 525, 535, 571, 578, 610, 626, 646, 682, 684, 701, 702, 716, 751, 767, 770, 798, 830, 853, 864, 870, 876, 882, 922, 933, 958, 967, 1001, 1077, 1093, 1099, 1136, 1149, 1164, 1174, 1178, 1200, 1212, 1220, 1246, 1258, 1287, 1290, 1293, 1300, 1305, 1312, 1331, 1337, 1345, 1360, 1371, 1398, 1407, 1429, 1436, 1458, 1460, 1462, 1471, 1473, 1479, 1493, 1507, 1518, 1522, 1682, 1818, 2918, 2946, 3013, 3024, 3025, 3029, 3035, 3063, 3071, 3077, 3105, 3108, 3108, 3112, 3112, 3116, 3124, 3423, 3520, 3560, 3569, 3772
Zero-point energy: 216.0 kcal/mol
Entropy at 298.15 K (vibrations below 60 cm^-1 counted as 60): 661.4 J/(mol K)
Rotational constants (GHz): 0.375, 0.248, 0.211

42
C11H22F3N3O2Si
H 2.4329 -0.1306 -3.4724
N -0.9495 3.6031 1.3881
C 0.9619 -0.1060 -0.5923
C 1.4680 -0.6321 -3.5647
H 1.5642 -1.3882 -4.3455
N 0.1654 1.0330 -1.0476
H -0.7921 4.3341 0.7074
F 0.9777 -1.0816 3.0016
O -2.2794 -0.9186 3.0710
H -2.9577 3.5340 1.5938
C 2.1693 -2.7672 -1.4889
H -2.1155 3.5567 2.9917
C -0.9853 2.3138 0.7058
H -1.5648 -0.2335 0.2328
H -0.2440 1.3588 2.4704
H 1.8918 -3.2665 -0.5601
H 0.4454 1.2660 -1.9884
H 0.2100 3.1078 -0.8717
C -0.7717 -2.1247 -2.1024
H 3.1728 -2.3604 -1.3573
H 0.7357 0.0976 -3.9143
H -2.0658 -3.0087 2.2567
C -0.9705 -0.2109 1.1523
O -1.5738 -2.4685 1.6257
H -1.8795 2.2272 0.0654
F 2.5294 -1.3723 1.5314
H 1.1442 2.2832 0.3755
N -2.1564 3.9506 2.0626
F 1.9133 0.6144 2.0602
H -1.1041 -2.5893 -1.1724
C 1.4572 -0.6240 1.8365
C -1.6630 -1.1960 2.0782
H 0.3211 -1.8011 0.6062
C -1.0371 1.1992 1.7409
Si 0.9542 -1.4303 -1.9534
C 0.4228 -0.7221 0.7326
C 0.2235 2.2343 -0.2149
H -1.4809 -1.3363 -2.3581
H -0.8154 -2.8838 -2.8851
H 2.2144 -3.5262 -2.2717
H 2.0065 0.1919 -0.4142
H -1.9753 1.2731 2.2884